Computed effects of one substituent (gas phase, 298.15 K, ±0.5 kcal/mol)

Bond dissociation enthalpy:

| substituent | molecule | product | bond dissociation enthalpy (kcal/mol) |
| --- | --- | --- | --- |
| amino | NCC(CN)c1ccc([N+](=O)[O-])cc1 | N[CH]C(CN)c1ccc([N+](=O)[O-])cc1 + [H] | 90.5 |
| aminomethyl | NCCC(CN)c1ccc([N+](=O)[O-])cc1 | N[CH]C(CCN)c1ccc([N+](=O)[O-])cc1 + [H] | 91.5 |
| H | CC(CN)c1ccc([N+](=O)[O-])cc1 | CC([CH]N)c1ccc([N+](=O)[O-])cc1 + [H] | 91.6 |
| tert-butyl | CC(C)(C)CC(CN)c1ccc([N+](=O)[O-])cc1 | CC(C)(C)CC([CH]N)c1ccc([N+](=O)[O-])cc1 + [H] | 91.9 |
| cyano | N#CCC(CN)c1ccc([N+](=O)[O-])cc1 | N#CCC([CH]N)c1ccc([N+](=O)[O-])cc1 + [H] | 91.9 |
| ethynyl | C#CCC(CN)c1ccc([N+](=O)[O-])cc1 | C#CCC([CH]N)c1ccc([N+](=O)[O-])cc1 + [H] | 92.0 |
| formyl | NCC(CC=O)c1ccc([N+](=O)[O-])cc1 | N[CH]C(CC=O)c1ccc([N+](=O)[O-])cc1 + [H] | 92.3 |

Imine formation with methylamine with CN:

| substituent | molecule | product | reaction enthalpy (kcal/mol) |
| --- | --- | --- | --- |
| bromo | CC(C)CC(=O)CBr | CN=C(CBr)CC(C)C + O | -1.5 |
| cyano | CC(C)CC(=O)CC#N | CN=C(CC#N)CC(C)C + O | -1.4 |
| trifluoromethyl | CC(C)CC(=O)CC(F)(F)F | CN=C(CC(C)C)CC(F)(F)F + O | -1.4 |
| hydroxymethyl | CC(C)CC(=O)CCO | CN=C(CCO)CC(C)C + O | -0.5 |
| methoxy | COCC(=O)CC(C)C | CN=C(COC)CC(C)C + O | -0.4 |
| acetoxy | CC(=O)OCC(=O)CC(C)C | CN=C(COC(C)=O)CC(C)C + O | -0.3 |
| 4-(trifluoromethyl)phenyl | CC(C)CC(=O)Cc1ccc(C(F)(F)F)cc1 | CN=C(Cc1ccc(C(F)(F)F)cc1)CC(C)C + O | 0.0 |
| ethynyl | C#CCC(=O)CC(C)C | C#CCC(CC(C)C)=NC + O | 0.1 |
| phenyl | CC(C)CC(=O)Cc1ccccc1 | CN=C(Cc1ccccc1)CC(C)C + O | 0.5 |
| amino | CC(C)CC(=O)CN | CN=C(CN)CC(C)C + O | 1.0 |
| ethyl | CCCC(=O)CC(C)C | CCCC(CC(C)C)=NC + O | 1.2 |
| tert-butyl | CC(C)CC(=O)CC(C)(C)C | CN=C(CC(C)C)CC(C)(C)C + O | 1.5 |

Proton affinity:

| substituent | molecule | product | proton affinity (kcal/mol) |
| --- | --- | --- | --- |
| cyano | N#CC(Nc1cccs1)C(=O)O | N#CC([NH2+]c1cccs1)C(=O)O | 202.1 |
| carboxy | O=C(O)C(Nc1cccs1)C(=O)O | O=C(O)C([NH2+]c1cccs1)C(=O)O | 212.0 |
| H | O=C(O)CNc1cccs1 | O=C(O)C[NH2+]c1cccs1 | 212.5 |
| methylthio | CSC(Nc1cccs1)C(=O)O | CSC([NH2+]c1cccs1)C(=O)O | 214.2 |
| carbamoyl | NC(=O)C(Nc1cccs1)C(=O)O | NC(=O)C([NH2+]c1cccs1)C(=O)O | 215.0 |
| dihydroxyboryl | O=C(O)C(Nc1cccs1)B(O)O | O=C(O)C([NH2+]c1cccs1)B(O)O | 220.9 |